## Computed weakest bonds (gas phase, 298.15 K, from a machine-learned potential, ±0.02 eV)

molecule	weakest bond	bond dissociation enthalpy (eV)
COC(=O)CN[N+](=O)[O-]	N-N	2.161
CSC1CN([N+](=O)[O-])CCO1	N-N	2.043
CC(C)O[N+](=O)[O-]	N-O	1.860
COC(=O)C(C)OO	O-O	2.102
O=C(OO)C1CCCC1c1ccccc1	O-O	2.015
COOC(=O)CCN	O-O	1.615